Geometry (calculated, isolated molecules, Å, at the energy minimum)

47
C19H23N3S2
H -5.61 -1.35 -1.24
H 1.65 -2.38 2.58
C 1.75 -2.01 0.42
H 2.97 2.08 -1.18
C -3.46 0.43 -1.29
H -1.37 2.95 0.93
H 0.32 3.42 0.87
C 0.47 -0.79 -2.10
N -0.14 1.57 -0.02
H 2.07 -2.82 -0.22
C -3.68 -0.72 -0.48
H 1.14 0.27 1.52
C -1.53 -0.29 0.62
H -5.70 -3.30 0.33
C 2.65 1.64 0.93
H -0.68 3.56 -0.59
H -4.21 0.70 -2.02
C -1.32 0.79 -0.20
C 0.96 1.45 -0.97
H 2.26 0.25 -2.02
H 4.01 -0.62 1.91
H 3.24 -0.74 -0.38
C -2.31 1.15 -1.15
N -2.83 -2.15 1.30
H -0.82 -0.57 1.37
C -4.81 -1.55 -0.54
N -3.89 -2.91 1.23
H 2.30 2.28 1.75
H 3.18 -2.84 1.87
C 2.17 0.22 1.17
H 0.66 -2.06 0.50
S -0.13 0.29 -3.45
H 2.00 3.28 -0.37
H 0.97 -1.64 -2.56
C 1.47 0.03 -1.29
H -2.14 2.02 -1.78
S 0.56 2.12 -2.67
H 3.74 1.68 0.96
C 2.94 -0.67 2.14
C 2.18 -0.64 -0.09
H -0.38 -1.14 -1.52
H 2.82 -0.39 3.18
C -0.48 2.96 0.31
C 2.18 2.21 -0.43
C -4.86 -2.61 0.32
C -2.71 -1.07 0.48
C 2.39 -2.09 1.84
SMILES: CN(c1ccc2ccnnc2c1)[C@@]12CC[C@@H]3CCC[C@H]3[C@H]1CSS2